# Proton affinities of N=C(Br)CC(N)=O, calculated (isolated molecules, 298.15 K, from a machine-learned potential, ±0.4 kcal/mol)

| ion formed | atom | proton affinity (kcal/mol) |
| --- | --- | --- |
| NC(=O)CC(=[NH2+])Br | N | 218.6 |
| N=C(Br)CC(N)=[OH+] | O | 216.5 |